## Bonds broken and formed (computed, isolated molecules, 298.15 K, bond dissociation enthalpies in kJ/mol, from a machine-learned potential, ±2 kJ/mol)

C=COc1ccccc1 + hydrogen peroxide (OO) → phenol (Oc1ccccc1) + C=COO; broken C-O in C=COc1ccccc1 330.5, O-O in hydrogen peroxide (OO) 209.5; formed C-O in phenol (Oc1ccccc1) 465.9, O-O in C=COO 91.3; ΔH 540.0 - 557.2 = -17.2 kJ/mol

O=C(Cl)CC(F)(F)F + chloromethane (CCl) → CC(F)(F)F + O=C(Cl)CCl; broken C-C in O=C(Cl)CC(F)(F)F 381.5, C-Cl in chloromethane (CCl) 349.7; formed C-C in CC(F)(F)F 430.4, C-Cl in O=C(Cl)CCl 315.2; ΔH 731.2 - 745.6 = -14.4 kJ/mol